## Calculated reaction enthalpies from bond strengths (isolated molecules, 298.15 K, bond dissociation enthalpies in kJ/mol, machine-learned potential, ±2 kJ/mol)

COC(O)C(=O)OCS + [H][H] -> C + O=C(OCS)C(O)O; broken C-O in COC(O)C(=O)OCS 357.6, H-H in [H][H] 435.4; formed C-H in C 438.0, O-H in O=C(OCS)C(O)O 448.4; ΔH 793.0 - 886.4 = -93.4 kJ/mol

COCOC(=O)C(O)F + Cl -> COCOC(=O)C(O)(F)Cl + [H][H]; broken C-H in COCOC(=O)C(O)F 384.5, Cl-H in Cl 431.1; formed C-Cl in COCOC(=O)C(O)(F)Cl 314.7, H-H in [H][H] 435.4; ΔH 815.6 - 750.1 = 65.5 kJ/mol

CSCOC(=O)C(O)O + O -> CSCOO + O=CC(O)O; broken O-C in CSCOC(=O)C(O)O 412.0, O-H in O 496.4; formed O-O in CSCOO 183.3, C-H in O=CC(O)O 383.6; ΔH 908.4 - 566.9 = 341.5 kJ/mol

N#CC(O)C(=O)OCN + OO -> NCOO + N#CC(O)C(=O)O; broken O-C in N#CC(O)C(=O)OCN 432.0, O-O in OO 209.5; formed O-O in NCOO 188.3, C-O in N#CC(O)C(=O)O 465.6; ΔH 641.5 - 653.9 = -12.4 kJ/mol

N#CCOC(=O)C(O)F + C -> COCC#N + O=CC(O)F; broken O-C in N#CCOC(=O)C(O)F 421.0, C-H in C 438.0; formed O-C in COCC#N 361.4, C-H in O=CC(O)F 384.5; ΔH 859.0 - 745.9 = 113.1 kJ/mol